Calculated positions (Å) and forces (kJ/mol/Å, ±0.9), distorted molecules. Atoms in the order of the SMILES, hydrogens last

CSSCN(C)C

Energy above the relaxed shape: 23.9 kJ/mol

atom x y z Fx Fy Fz
C1 1.737 -2.760 -1.141 40.1 -39.5 213.3
S2 0.124 -1.977 -1.145 -42.3 -12.1 -91.6
S3 -0.160 -1.369 0.740 32.0 57.6 27.0
C4 0.565 0.376 0.699 45.3 16.5 -12.8
N5 -0.330 1.465 0.466 7.5 -40.9 -145.7
C6 -0.930 1.386 -0.882 -185.6 81.3 121.9
C7 -1.328 1.605 1.473 -79.2 135.9 -1.8
H8 1.912 -3.219 -2.090 4.5 -10.2 -64.1
H9 2.518 -2.024 -0.886 -24.7 -36.4 -27.5
H10 1.734 -3.563 -0.347 9.8 78.0 -84.6
H11 0.971 0.504 1.702 20.9 -8.3 -4.2
H12 1.373 0.408 -0.075 -62.0 -31.6 68.2
H13 -0.181 1.300 -1.621 70.8 -23.4 -73.1
H14 -1.690 0.586 -0.950 56.4 -23.8 -5.1
H15 -1.559 2.287 -1.080 79.0 -25.5 25.3
H16 -1.913 2.535 1.276 33.5 -70.2 11.2
H17 -0.881 1.718 2.437 46.7 12.3 62.1
H18 -2.006 0.775 1.547 -52.9 -59.7 -18.5

CO/C=C\C=N\N

Energy above the relaxed shape: 23.8 kJ/mol

atom x y z Fx Fy Fz
C1 2.887 0.289 -0.493 -6.7 107.9 122.8
O2 1.482 0.055 -0.364 82.4 -8.2 -60.6
C3 0.910 0.678 0.670 -201.7 -41.4 48.3
C4 -0.415 0.526 0.948 53.9 -119.6 -176.5
C5 -1.350 -0.305 0.120 246.4 82.2 32.4
N6 -2.574 -0.355 0.441 -66.8 -16.2 -29.2
N7 -3.353 -1.154 -0.373 120.1 -67.4 121.7
H8 3.189 -0.237 -1.367 37.8 -32.6 -41.9
H9 3.127 1.376 -0.574 -41.0 -62.0 -28.1
H10 3.431 -0.026 0.422 -31.5 -29.2 -55.6
H11 1.535 1.263 1.301 47.0 42.6 35.1
H12 -0.823 0.993 1.794 -37.5 58.4 86.3
H13 -0.891 -0.834 -0.754 -57.2 31.0 56.0
H14 -4.264 -0.838 -0.378 -189.0 65.8 1.0
H15 -2.988 -1.282 -1.279 43.5 -11.2 -111.8

CC(C)[C@@](C)(N)O

Energy above the relaxed shape: 43.1 kJ/mol

atom x y z Fx Fy Fz
C1 -0.008 -1.301 1.231 0.1 0.4 -0.2
C2 -0.572 -0.634 -0.017 0.4 -2.6 -0.8
C3 -1.906 0.034 0.297 2.8 3.1 -0.2
C4 0.427 0.327 -0.683 -12.3 -7.6 10.1
C5 0.818 1.503 0.199 1.3 2.8 -0.7
N6 1.651 -0.323 -1.131 -0.5 1.4 -2.0
O7 -0.235 0.794 -1.851 -596.5 -310.0 510.6
H8 -0.712 -2.043 1.605 -0.1 -0.7 0.5
H9 0.936 -1.810 1.038 -0.8 0.4 0.2
H10 0.151 -0.574 2.028 0.3 -0.1 0.2
H11 -0.753 -1.407 -0.772 0.3 1.8 1.6
H12 -1.798 0.757 1.108 -1.0 -0.8 -0.9
H13 -2.305 0.548 -0.574 0.3 -0.8 0.7
H14 -2.630 -0.713 0.622 -1.2 -1.4 0.8
H15 -0.062 2.082 0.468 0.0 -0.6 -0.2
H16 1.502 2.148 -0.352 -0.8 -0.6 0.6
H17 1.316 1.175 1.111 -1.0 -0.4 -1.1
H18 2.283 -0.484 -0.359 -1.8 1.5 -2.5
H19 1.437 -1.221 -1.548 -0.2 -0.8 0.1
H20 0.376 1.101 -2.349 610.4 314.8 -516.8

C=C[C@@H](OC(=O)COC)[N+](=O)[O-]

Energy above the relaxed shape: 195.2 kJ/mol

atom x y z Fx Fy Fz
C1 -1.772 -1.028 2.737 -0.4 5.1 -0.2
C2 -1.425 0.243 2.558 -0.9 -5.2 1.4
C3 -0.520 0.703 1.464 -1.0 1.0 -1.4
O4 -0.180 -0.343 0.620 4.6 -1.5 -6.0
C5 0.840 -0.073 -0.254 -1.5 4.5 14.5
O6 1.482 0.933 -0.225 0.4 -5.0 2.7
C7 0.984 -1.231 -1.215 -10.9 -119.8 149.9
O8 2.049 -1.086 -2.094 -163.9 -23.3 151.1
C9 1.528 -0.144 -2.929 724.2 -23.6 -546.8
N10 -1.266 1.775 0.656 -0.5 3.5 2.5
O11 -1.565 1.533 -0.494 0.0 -0.8 -2.2
O12 -1.505 2.799 1.271 1.1 -2.2 -0.4
H13 -2.425 -1.305 3.549 0.5 0.0 0.6
H14 -1.413 -1.808 2.083 0.6 -1.7 -1.2
H15 -1.782 1.030 3.207 0.1 0.8 0.2
H16 0.356 1.235 1.829 0.1 0.0 -0.1
H17 1.146 -2.135 -0.628 -11.6 -2.2 15.3
H18 0.023 -1.339 -1.734 6.7 -5.7 3.5
H19 0.891 -0.440 -3.685 -213.0 -75.2 -69.9
H20 1.658 0.856 -2.728 -59.5 200.8 129.5
H21 2.645 -0.171 -3.789 -275.2 50.7 157.0